Relaxed molecules, calculated positions (Å). Atoms in the order of the SMILES, hydrogens last

# CC(=O)c1cccc(/C=C/N(C)C)c1

Angles: C1–C2–O3 121°, C1–C2–C4 119°, O3–C2–C4 121°, C2–C4–C5 122°, C2–C4–C14 118°, C5–C4–C14 120°, C4–C5–C6 119°, C5–C6–C7 120°, C6–C7–C8 121°, C7–C8–C9 119°, C7–C8–C14 118°, C9–C8–C14 123°, C8–C9–C10 123°, C9–C10–N11 127°, C10–N11–C12 116°, C10–N11–C13 117°, C12–N11–C13 115°, C4–C14–C8 121°

C9=C10 E: C8 and N11 on opposite sides

atom  x (Å)   y (Å)   z (Å)
C1    -4.542  -0.431  -1.798
C2    -3.169  -0.821  -1.311
O3    -2.777  -1.967  -1.413
C4    -2.300  0.233   -0.704
C5    -2.711  1.563   -0.606
C6    -1.869  2.497   -0.014
C7    -0.626  2.110   0.468
C8    -0.187  0.781   0.369
C9    1.140   0.423   0.869
C10   1.814   -0.671  0.461
N11   3.015   -1.130  0.952
C12   3.883   -1.796  0.000
C13   3.700   -0.300  1.912
C14   -1.055  -0.147  -0.211
H15   -5.124  0.013   -0.991
H16   -5.045  -1.318  -2.169
H17   -4.468  0.308   -2.595
H18   -3.677  1.872   -0.979
H19   -2.179  3.529   0.071
H20   0.025   2.845   0.922
H21   1.586   1.101   1.583
H22   1.397   -1.302  -0.315
H23   4.432   -1.083  -0.627
H24   4.600   -2.416  0.531
H25   3.284   -2.433  -0.647
H26   3.044   -0.093  2.756
H27   4.022   0.657   1.480
H28   4.577   -0.830  2.278
H29   -0.790  -1.193  -0.271

# N#C[C@@](N)(CCl)C(F)F

Angles: N1–C2–C3 178°, C2–C3–N4 114°, C2–C3–C5 110°, C2–C3–C7 109°, N4–C3–C5 110°, N4–C3–C7 106°, C5–C3–C7 108°, C3–C5–Cl6 111°, C3–C7–F8 109°, C3–C7–F9 110°, F8–C7–F9 108°

atom  x (Å)   y (Å)   z (Å)
N1    1.978   -0.832  -1.718
C2    1.165   -0.467  -0.982
C3    0.160   0.040   -0.019
N4    0.651   1.109   0.826
C5    -1.091  0.500   -0.763
Cl6   -0.741  1.894   -1.805
C7    -0.250  -1.098  0.918
F8    0.835   -1.536  1.594
F9    -0.743  -2.138  0.211
H10   1.519   0.838   1.269
H11   0.826   1.934   0.267
H12   -1.839  0.814   -0.041
H13   -1.476  -0.295  -1.393
H14   -0.995  -0.759  1.635

# N#C/C=C/C=C\C=C/Br

Angles: N1–C2–C3 179°, C2–C3–C4 122°, C3–C4–C5 122°, C4–C5–C6 126°, C5–C6–C7 126°, C6–C7–C8 126°, C7–C8–Br9 124°

C3=C4 E: C2 and C5 on opposite sides
C5=C6 Z: C4 and C7 on the same side
C7=C8 Z: C6 and Br9 on the same side

atom  x (Å)   y (Å)   z (Å)
N1    -2.515  -1.507  -3.641
C2    -2.135  -0.717  -2.882
C3    -1.677  0.269   -1.961
C4    -0.801  -0.022  -0.980
C5    -0.331  0.975   -0.047
C6    0.551   0.766   0.955
C7    1.178   -0.495  1.275
C8    2.057   -0.698  2.265
Br9   2.653   0.639   3.443
H10   -2.066  1.271   -2.088
H11   -0.441  -1.038  -0.895
H12   -0.726  1.976   -0.177
H13   0.820   1.608   1.579
H14   0.936   -1.370  0.685
H15   2.499   -1.660  2.467

# C=C(/C=C\CN)c1ccc(C)cc1

Angles: C1–C2–C3 122°, C1–C2–C7 122°, C3–C2–C7 117°, C2–C3–C4 127°, C3–C4–C5 127°, C4–C5–N6 109°, C2–C7–C8 122°, C2–C7–C13 120°, C8–C7–C13 118°, C7–C8–C9 121°, C8–C9–C10 121°, C9–C10–C11 121°, C9–C10–C12 118°, C11–C10–C12 121°, C10–C12–C13 121°, C7–C13–C12 121°

C3=C4 Z: C2 and C5 on the same side

atom  x (Å)   y (Å)   z (Å)
C1    0.348   -1.895  1.487
C2    0.665   -0.999  0.538
C3    1.467   -1.373  -0.641
C4    1.293   -2.452  -1.417
C5    0.211   -3.479  -1.311
N6    -0.289  -3.783  -2.655
C7    0.237   0.416   0.631
C8    0.061   1.052   1.864
C9    -0.368  2.368   1.932
C10   -0.632  3.102   0.774
C11   -1.113  4.522   0.861
C12   -0.440  2.476   -0.453
C13   -0.009  1.155   -0.527
H14   -0.273  -1.628  2.331
H15   0.717   -2.909  1.436
H16   2.258   -0.681  -0.906
H17   1.970   -2.599  -2.251
H18   -0.560  -3.141  -0.614
H19   0.628   -4.404  -0.905
H20   -0.758  -2.971  -3.035
H21   -0.978  -4.521  -2.612
H22   0.285   0.515   2.776
H23   -0.490  2.839   2.900
H24   -0.493  5.107   1.540
H25   -2.136  4.563   1.235
H26   -1.094  5.003   -0.115
H27   -0.631  3.025   -1.367
H28   0.125   0.688   -1.493

# NCC(=O)CCC(=O)C(=O)O

Angles: N1–C2–C3 116°, C2–C3–O4 122°, C2–C3–C5 116°, O4–C3–C5 122°, C3–C5–C6 112°, C5–C6–C7 112°, C6–C7–O8 125°, C6–C7–C9 117°, O8–C7–C9 118°, C7–C9–O10 123°, C7–C9–O11 113°, O10–C9–O11 124°

atom  x (Å)   y (Å)   z (Å)
N1    -0.915  3.341   0.767
C2    -0.694  2.026   1.324
C3    0.173   1.092   0.503
O4    0.571   1.392   -0.600
C5    0.517   -0.241  1.136
C6    1.012   -1.240  0.112
C7    -0.060  -1.602  -0.866
O8    -1.214  -1.235  -0.793
C9    0.334   -2.525  -2.028
O10   1.435   -2.984  -2.146
O11   -0.673  -2.767  -2.863
H12   -0.033  3.827   0.686
H13   -1.254  3.245   -0.182
H14   -0.258  2.114   2.322
H15   -1.653  1.520   1.466
H16   -0.357  -0.618  1.669
H17   1.288   -0.058  1.888
H18   1.366   -2.164  0.573
H19   1.855   -0.847  -0.457
H20   -1.438  -2.279  -2.517

# CS(=O)(=O)CBBr

Angles: C1–S2–O3 108°, C1–S2–O4 108°, C1–S2–C5 104°, O3–S2–O4 120°, O3–S2–C5 108°, O4–S2–C5 108°, S2–C5–B6 111°, C5–B6–Br7 118°

atom  x (Å)   y (Å)   z (Å)
C1    1.498   0.554   1.239
S2    -0.085  -0.132  0.868
O3    -0.052  -1.527  1.200
O4    -1.084  0.723   1.441
C5    -0.216  -0.004  -0.892
B6    -1.590  -0.575  -1.389
Br7   -1.935  -0.547  -3.255
H8    1.524   1.592   0.920
H9    2.270   -0.036  0.752
H10   1.601   0.491   2.319
H11   0.608   -0.560  -1.344
H12   -0.118  1.045   -1.175
H13   -2.425  -1.023  -0.685